# Geometry and vibrations (calculated, isolated molecules, Å, at the energy minimum)

## Cc1ccc([C@](O)(C#N)Cc2ccncc2)cc1, C15H14N2O

32
Cc1ccc([C@](O)(C#N)Cc2ccncc2)cc1 C15H14N2O
H -1.2460 -1.2076 1.0232
H 1.6481 1.3951 -0.0480
H -2.7974 3.7615 -0.5212
H -3.4918 2.9172 0.8649
H -1.7054 2.3415 -2.3763
C -1.6078 1.5645 -1.6290
C -1.3445 -0.4356 0.2718
C -2.3241 1.6668 -0.4344
C -0.7724 0.4839 -1.8726
C 1.8025 -1.1916 -0.9454
C 0.3502 -1.6491 -1.1917
H -4.1802 2.6982 -0.7404
H 2.4546 -2.0379 -1.1596
C 2.3586 -1.5166 1.4961
C 2.0963 1.1261 2.0331
H -2.7189 0.7126 1.4433
C 2.5264 -0.9812 2.7681
N -0.1587 -3.7449 0.3296
C 1.9041 0.6879 0.7297
H 2.7749 -1.6274 3.5999
N 2.4010 0.3172 3.0514
C -0.6368 -0.5278 -0.9212
H 1.9973 -0.4158 -1.6853
C 2.0360 -0.6678 0.4416
C -2.1772 0.6536 0.5085
C -3.2471 2.8265 -0.1912
H 1.9999 2.1771 2.2733
H -0.5766 -2.2869 -2.7780
C 0.0582 -2.8191 -0.3286
O 0.3293 -2.0602 -2.5473
H 2.4719 -2.5804 1.3384
H -0.2243 0.4201 -2.8027

Harmonic vibrations (cm^-1): 12, 24, 44, 46, 79, 95, 126, 157, 180, 223, 275, 283, 329, 347, 351, 385, 388, 400, 412, 459, 505, 524, 574, 596, 646, 654, 665, 678, 735, 761, 806, 824, 838, 859, 867, 881, 887, 972, 980, 992, 1004, 1007, 1009, 1013, 1041, 1050, 1066, 1093, 1096, 1113, 1140, 1186, 1209, 1239, 1244, 1246, 1262, 1295, 1323, 1337, 1346, 1366, 1372, 1419, 1440, 1446, 1489, 1496, 1501, 1533, 1553, 1611, 1623, 1650, 1664, 2283, 3042, 3063, 3109, 3121, 3131, 3171, 3173, 3175, 3178, 3190, 3194, 3195, 3197, 3807
Zero-point energy: 160.6 kcal/mol
Entropy at 298.15 K (vibrations below 60 cm^-1 counted as 60): 538.9 J/(mol K)
Rotational constants (GHz): 0.555, 0.368, 0.274

## O=[N+]([O-])c1c(OC(F)(F)F)cccc1OC(F)(F)F, C8H3F6NO4

22
O=[N+]([O-])c1c(OC(F)(F)F)cccc1OC(F)(F)F C8H3F6NO4
C -3.4006 -0.5788 -0.9251
O -2.4312 0.1742 -0.3502
C -0.6598 -1.4620 -0.8665
C 1.5926 -0.8737 -0.1535
H -1.3244 -2.1611 -1.3449
C 1.1071 0.3169 0.3673
O 1.8429 1.2912 1.0008
C 0.6966 -1.7434 -0.7627
C -1.1284 -0.2670 -0.3405
C 3.1794 1.1357 1.1651
H 2.6374 -1.1264 -0.0916
F -3.5236 -1.7677 -0.3414
O -1.0991 1.8549 1.9868
N -0.7477 1.8683 0.8201
F 3.6185 2.2027 1.7911
O -0.7731 2.8242 0.0647
F -3.1714 -0.7873 -2.2187
F 3.4729 0.0596 1.8896
F -4.5294 0.0782 -0.7934
H 1.0683 -2.6719 -1.1695
C -0.2440 0.6084 0.2693
F 3.8172 1.0249 0.0032

Harmonic vibrations (cm^-1): 9, 15, 26, 60, 70, 95, 114, 121, 184, 186, 194, 240, 297, 364, 410, 420, 437, 440, 462, 532, 554, 583, 586, 624, 627, 639, 679, 712, 718, 749, 768, 793, 794, 864, 867, 891, 937, 989, 1094, 1103, 1171, 1205, 1225, 1227, 1248, 1255, 1287, 1310, 1330, 1339, 1345, 1404, 1521, 1530, 1612, 1650, 1670, 3211, 3248, 3250
Zero-point energy: 76.2 kcal/mol
Entropy at 298.15 K (vibrations below 60 cm^-1 counted as 60): 538.4 J/(mol K)
Rotational constants (GHz): 0.834, 0.202, 0.177